# Bond lengths and angles of CC[C@@H]1CCC[C@@H]1Cc1ccccc1 (calculated, gas phase, atoms numbered as in the SMILES, hydrogens last)

bond     length (Å)
C1-C2    1.523
C2-C3    1.521
C3-C4    1.538
C4-C5    1.546
C5-C6    1.539
C6-C7    1.530
C7-C8    1.536
C8-C9    1.503
C9:C10   1.394
C10:C11  1.392
C11:C12  1.390
C12:C13  1.392
C13:C14  1.389
C7-C3    1.539
C14:C9   1.396
C1-H15   1.090
C1-H16   1.091
C1-H17   1.089
C2-H18   1.093
C2-H19   1.093
C3-H20   1.096
C4-H21   1.089
C4-H22   1.092
C5-H23   1.090
C5-H24   1.088
C6-H25   1.089
C6-H26   1.091
C7-H27   1.092
C8-H28   1.092
C8-H29   1.092
C10-H30  1.083
C11-H31  1.081
C12-H32  1.081
C13-H33  1.081
C14-H34  1.083

angle       value (degrees)
C1-C2-C3    113.2
C2-C3-C4    113.8
C2-C3-C7    116.9
C4-C3-C7    103.7
C3-C4-C5    105.9
C4-C5-C6    105.4
C5-C6-C7    104.6
C6-C7-C8    112.1
C6-C7-C3    101.4
C8-C7-C3    112.8
C7-C8-C9    112.4
C8-C9-C10   121.4
C8-C9-C14   120.2
C10-C9-C14  118.4